**Calculated geometry (isolated molecules, Å, at the energy minimum)**

**CS[C@@H](c1ccccc1)c1ccc(C#N)cc1, C15H13NS**

Rotational constants (GHz): 0.707, 0.250, 0.212

30
CS[C@@H](c1ccccc1)c1ccc(C#N)cc1
C -1.0505 -1.6998 -1.0868
C 3.6162 0.6936 1.0293
H -2.2652 -1.0956 -4.1917
C -1.0972 -0.4106 -0.5564
H 3.2107 2.2069 -0.4383
N 6.1524 1.2200 1.1367
H -0.6838 -2.5143 -0.4744
C 3.0814 -0.3201 1.8243
C -1.9900 0.3820 -2.6577
H -3.4692 0.3741 0.7121
C -0.5889 -0.1940 0.8541
C 5.0192 0.9854 1.0892
C 1.4348 1.1323 0.1117
H -3.7385 1.1968 2.2608
H 1.3060 -1.3793 2.3775
C -3.1123 0.4808 1.7340
C 1.7235 -0.5976 1.7572
C 0.8896 0.1187 0.9007
C -1.4654 -1.9481 -2.3898
H 3.7269 -0.8812 2.4839
H -1.6418 1.6256 -0.9385
H -3.1587 -0.4774 2.2476
C -1.9357 -0.9052 -3.1804
C 2.7885 1.4228 0.1730
H -0.7517 -1.1156 1.4169
C -1.5758 0.6280 -1.3527
H 0.7978 1.6932 -0.5573
H -2.3623 1.1964 -3.2632
H -1.4250 -2.9534 -2.7848
S -1.4350 1.1356 1.7629

**F[C@@H]1CC[C@@H](Cl)[C@@H](Br)C1, C6H9BrClF**

Rotational constants (GHz): 1.340, 0.703, 0.522

18
F[C@@H]1CC[C@@H](Cl)[C@@H](Br)C1
H 0.0197 -1.2525 1.6110
H -1.7527 0.5452 0.7664
C 0.3229 0.8121 1.2116
H -1.1297 2.1478 0.3681
C 0.9861 -1.0739 -0.3065
Br -2.1833 1.0317 -2.1950
Cl -1.5840 -1.9094 -0.6049
H 0.1643 1.2044 -1.5095
F 1.3649 1.6269 0.7484
C -0.2561 -0.8371 -1.1592
H -0.0789 -1.1145 -2.1944
C 0.7792 -0.6292 1.1368
C -0.6487 0.6278 -1.0718
H 1.2547 -2.1279 -0.3497
H 1.8049 -0.5045 -0.7518
C -0.8997 1.0843 0.3530
H 1.7018 -0.7415 1.7047
H 0.1347 1.1104 2.2426

**F[C@@H]1CC[C@@H](Cl)[C@H](Br)C1, C6H9BrClF**

Rotational constants (GHz): 1.261, 0.767, 0.570

18
F[C@@H]1CC[C@@H](Cl)[C@H](Br)C1
H -1.3560 -1.4575 1.4440
C 1.0009 0.9314 -0.5338
C -0.9533 -0.9631 0.5620
H 0.5569 -2.4261 0.1590
H -0.5733 2.3904 -0.2486
H 1.4852 1.2282 0.3984
H -1.5054 -1.3331 -0.3063
H -2.2706 0.7405 0.5733
H 1.4667 1.4907 -1.3432
C 1.1695 -0.5678 -0.7425
C -1.2071 0.5354 0.6387
C -0.4613 1.3256 -0.4270
H 0.7260 -0.8646 -1.6945
F 1.2077 -1.1467 1.5466
Cl -1.3013 1.0288 -1.9998
H 2.2258 -0.8313 -0.7732
C 0.4993 -1.3563 0.3630
Br -0.7097 1.2752 2.3837

**F[C@@H]1CC[C@H](Cl)[C@@H](Br)C1, C6H9BrClF**

Rotational constants (GHz): 1.082, 0.745, 0.529

18
F[C@@H]1CC[C@H](Cl)[C@@H](Br)C1
H -0.5035 0.3940 -1.9151
Cl 0.9907 -0.4982 2.3603
C 0.4213 0.1559 -1.3865
H -1.2880 1.5170 0.2975
C -0.3187 1.2499 0.7249
C 0.7438 1.2283 -0.3703
H 1.3077 -1.4584 -0.3252
C 0.3280 -1.2119 -0.7413
C -0.4805 -0.1049 1.3945
Br -2.5089 -1.1011 -0.3045
H -0.6687 -2.1953 0.9072
H -0.0784 1.9962 1.4798
C -0.6776 -1.2382 0.3968
H -1.2946 -0.0946 2.1129
H 1.7244 1.0179 0.0592
F 1.4306 0.1123 -2.3436
H 0.0762 -1.9667 -1.4836
H 0.7964 2.1978 -0.8629

**c1sc2c(c1OCC1CC1)CCNCC2, C12H17NOS**

Rotational constants (GHz): 1.000, 0.286, 0.231

32
c1sc2c(c1OCC1CC1)CCNCC2
H -1.4202 -0.8436 2.3091
H 4.7584 1.9879 -0.7729
C -2.6094 -2.5681 -0.4667
H 4.4536 3.7742 -0.9303
H 2.8951 0.4322 -0.7176
N -3.3494 -1.2982 1.5282
H 2.1372 1.0637 -2.1928
H 3.0114 3.6977 1.1346
H -2.6544 0.4165 2.4380
C -2.9423 -2.6028 1.0207
H -3.7820 -3.2826 1.1673
H -3.4368 -2.0818 -0.9889
H -1.0979 1.1410 0.7962
C 0.3631 -0.2838 -0.8691
C -1.7331 0.3002 0.5172
H -2.0797 -3.0104 1.5679
C 4.0861 2.8156 -0.6001
C 2.1847 1.1715 -1.1047
C -2.2589 -0.3620 1.7852
C 3.2234 2.7683 0.6300
H -2.5858 0.7051 -0.0337
H -3.8626 -1.4353 2.3871
H 3.3147 1.9076 1.2760
H 2.0004 3.3452 -1.1184
S -0.1301 -2.6143 -1.7492
C -1.3257 -1.8597 -0.7726
C -0.9339 -0.6160 -0.3621
C 2.6126 2.5478 -0.7214
H -2.5469 -3.5923 -0.8387
C 0.9266 -1.2665 -1.6369
H 1.8836 -1.2800 -2.1263
O 0.8979 0.9229 -0.5553

**C[C@@]1(S(C)(=O)=O)C[C@@H](SCc2n[nH]nc2C=O)[C@@H](O)[C@@H]1Br, C11H16BrN3O4S2**

Rotational constants (GHz): 0.357, 0.166, 0.145

37
C[C@@]1(S(C)(=O)=O)C[C@@H](SCc2n[nH]nc2C=O)[C@@H](O)[C@@H]1Br
H -2.4593 -2.0794 2.4608
H 2.4998 -1.4606 1.5690
H 1.0283 -2.1632 0.8894
Br 1.6006 1.4430 2.3468
H 1.1357 -0.9136 -2.1189
S 3.1077 0.4163 -0.7400
C 1.9501 -1.6363 0.6451
C 0.0497 1.6045 -0.1014
C -2.2947 -1.7984 1.4100
N -3.9026 -0.0438 1.8171
H 0.6502 1.4215 -2.1581
H -0.1125 -1.2389 -0.9074
H -1.7580 2.2604 -0.2463
C 0.0118 0.8621 -1.4745
O 3.5130 -0.4367 -1.8226
H 5.2277 0.7901 0.0161
O 2.8528 1.8073 -0.9978
O -1.2108 1.8928 0.4582
H 2.5447 -2.2690 -0.0124
H -2.0384 -1.3297 -1.5351
H 4.0713 0.8504 1.3790
C 1.5981 -0.3280 -0.0460
C -3.1139 -0.6858 0.9441
N -4.1120 0.9265 -0.1992
C 4.3725 0.3104 0.4884
C 0.7473 0.6094 0.8164
S -1.5644 0.8985 -2.3551
O -1.4784 -2.3745 0.7186
H -3.3695 -0.5481 -2.3752
H 0.6434 2.5112 -0.2067
H 4.5940 -0.7316 0.6948
H -0.0263 -0.0133 1.2642
N -4.4508 0.8902 1.0842
C -3.2426 -0.0734 -0.3192
C 0.6347 -0.5180 -1.2389
H -5.1015 1.5508 1.4722
C -2.5977 -0.4028 -1.6197